**Vibrations (computed, gas phase, harmonic)**

C[P@@](CC=O)[C@H]1CC[C@@]2(C)CCCC[C@H]2[C@@H]1C(C)(C)CCl, C18H32ClOP

Vibrational wavenumbers, cm⁻¹: 29, 45, 56, 64, 77, 91, 117, 129, 134, 152, 179, 184, 200, 208, 216, 228, 232, 254, 260, 281, 290, 292, 309, 316, 342, 350, 375, 389, 411, 430, 446, 462, 477, 483, 505, 518, 529, 584, 654, 688, 703, 720, 722, 760, 775, 804, 832, 834, 854, 877, 890, 899, 904, 910, 934, 947, 958, 961, 970, 984, 988, 998, 1009, 1023, 1035, 1043, 1061, 1066, 1087, 1109, 1124, 1139, 1155, 1165, 1178, 1182, 1190, 1196, 1200, 1208, 1218, 1240, 1255, 1288, 1292, 1296, 1300, 1315, 1323, 1326, 1339, 1356, 1358, 1369, 1377, 1382, 1391, 1393, 1397, 1408, 1412, 1420, 1422, 1428, 1439, 1469, 1479, 1481, 1485, 1489, 1495, 1497, 1502, 1503, 1507, 1517, 1518, 1520, 1527, 1533, 1765, 2933, 3012, 3015, 3021, 3024, 3025, 3027, 3030, 3031, 3035, 3038, 3039, 3045, 3051, 3058, 3064, 3065, 3066, 3076, 3085, 3089, 3092, 3106, 3106, 3110, 3112, 3113, 3118, 3130, 3134, 3139, 3149
Zero-point energy: 1241 kJ/mol
Entropy at 298.15 K (vibrations below 60 cm^-1 counted as 60): 658.6 J/(mol K)
Rotational constants (GHz): 0.285, 0.242, 0.209

C[P@@](CC=O)C[C@@H](Cl)O[C@]1(S[C@@H]2CCCN2)S[C@@H]1C(F)(F)F, C12H18ClF3NO2PS2

Vibrational wavenumbers, cm⁻¹: 10, 22, 26, 37, 41, 50, 58, 66, 72, 83, 95, 112, 129, 141, 170, 188, 210, 219, 233, 240, 251, 271, 276, 287, 322, 333, 353, 390, 396, 431, 454, 502, 516, 530, 544, 567, 601, 637, 656, 668, 683, 699, 715, 741, 762, 808, 812, 844, 852, 874, 890, 894, 908, 928, 937, 950, 968, 980, 996, 1040, 1053, 1061, 1085, 1094, 1102, 1143, 1176, 1181, 1186, 1186, 1191, 1215, 1218, 1244, 1261, 1264, 1276, 1299, 1306, 1313, 1326, 1328, 1355, 1392, 1404, 1416, 1423, 1452, 1456, 1462, 1475, 1487, 1492, 1501, 1537, 1760, 2928, 3004, 3026, 3039, 3053, 3058, 3066, 3090, 3096, 3106, 3112, 3112, 3114, 3122, 3124, 3130, 3192, 3588
Zero-point energy: 787 kJ/mol
Entropy at 298.15 K (vibrations below 60 cm^-1 counted as 60): 712.7 J/(mol K)
Rotational constants (GHz): 0.302, 0.140, 0.112

C[P@@](CC=O)C[C@@H](Cl)O[C@]1(S[C@@H]2CCCN2)S[C@H]1C(F)(F)F, C12H18ClF3NO2PS2

Vibrational wavenumbers, cm⁻¹: 16, 24, 27, 39, 45, 55, 56, 64, 72, 81, 98, 106, 123, 125, 149, 187, 201, 210, 216, 224, 236, 250, 261, 281, 303, 320, 356, 405, 413, 418, 463, 507, 517, 551, 576, 594, 621, 653, 659, 678, 694, 707, 719, 736, 766, 780, 801, 832, 851, 869, 890, 912, 917, 918, 924, 947, 986, 987, 999, 1036, 1054, 1078, 1090, 1098, 1104, 1145, 1162, 1173, 1179, 1193, 1198, 1207, 1218, 1232, 1248, 1255, 1271, 1299, 1312, 1323, 1327, 1332, 1338, 1386, 1387, 1418, 1420, 1448, 1450, 1453, 1473, 1474, 1493, 1511, 1528, 1768, 2940, 3007, 3031, 3033, 3052, 3069, 3080, 3092, 3109, 3110, 3114, 3121, 3127, 3134, 3134, 3147, 3157, 3582
Zero-point energy: 787 kJ/mol
Entropy at 298.15 K (vibrations below 60 cm^-1 counted as 60): 720.0 J/(mol K)
Rotational constants (GHz): 0.355, 0.106, 0.088

C[P@@](CC=O)c1ccc2c(c1)CO[C@@H](Sc1ccccc1)C2, C18H19O2PS

Vibrational wavenumbers, cm⁻¹: 13, 18, 26, 36, 46, 58, 96, 117, 132, 144, 172, 182, 214, 229, 246, 254, 279, 284, 303, 331, 365, 400, 404, 412, 430, 439, 465, 493, 500, 523, 566, 623, 634, 645, 682, 704, 716, 722, 724, 761, 769, 821, 834, 846, 859, 896, 901, 912, 917, 927, 938, 976, 985, 991, 1008, 1010, 1017, 1034, 1045, 1049, 1076, 1092, 1114, 1121, 1129, 1152, 1173, 1180, 1196, 1205, 1212, 1218, 1222, 1256, 1282, 1303, 1305, 1320, 1331, 1345, 1361, 1379, 1382, 1422, 1439, 1448, 1469, 1472, 1473, 1482, 1496, 1513, 1529, 1612, 1622, 1632, 1647, 1755, 2945, 2984, 2994, 3035, 3035, 3059, 3091, 3104, 3126, 3127, 3129, 3162, 3170, 3179, 3182, 3189, 3199, 3208, 3217
Zero-point energy: 859 kJ/mol
Entropy at 298.15 K (vibrations below 60 cm^-1 counted as 60): 631.6 J/(mol K)
Rotational constants (GHz): 0.535, 0.098, 0.091